Conformers, computed (gas phase, atoms numbered as in the SMILES, hydrogens last, from a machine-learned potential, ±0.004 eV)

CO/C=N/C(=O)COC

conformer: shape | energy above the lowest (eV)
- 1: C1-O2-C3-N4 -2°; C3-N4-C5-O6 -32°; N4-C5-C7-O8 -177°; C5-C7-O8-C9 -75° | 0.000
- 2: C1-O2-C3-N4 -2°; C3-N4-C5-O6 -43°; N4-C5-C7-O8 -13°; C5-C7-O8-C9 86° | 0.053
- 3: C1-O2-C3-N4 -3°; C3-N4-C5-O6 -42°; N4-C5-C7-O8 -37°; C5-C7-O8-C9 -70° | 0.057
- 4: C1-O2-C3-N4 -2°; C3-N4-C5-O6 -47°; N4-C5-C7-O8 -40°; C5-C7-O8-C9 176° | 0.073
- 5: C1-O2-C3-N4 0°; C3-N4-C5-O6 1°; N4-C5-C7-O8 -180°; C5-C7-O8-C9 180° | 0.074

CC[C@H](NC=O)C(=O)O

- 1: C1-C2-C3-N4 63°; C2-C3-N4-C5 78°; C3-N4-C5-O6 -5°; C2-C3-C7-O8 118°; C3-C7-O9-H18 179° | 0.000
- 2: C1-C2-C3-N4 -170°; C2-C3-N4-C5 79°; C3-N4-C5-O6 -1°; C2-C3-C7-O8 99°; C3-C7-O9-H18 178° | 0.053
- 3: C1-C2-C3-N4 -65°; C2-C3-N4-C5 158°; C3-N4-C5-O6 6°; C2-C3-C7-O8 5°; C3-C7-O9-H18 -2°; hydrogen bond O9-H···O6 1.79 Å | 0.064
- 4: C1-C2-C3-N4 63°; C2-C3-N4-C5 80°; C3-N4-C5-O6 -2°; C2-C3-C7-O8 -58°; C3-C7-O9-H18 -179° | 0.107
- 5: C1-C2-C3-N4 -176°; C2-C3-N4-C5 -59°; C3-N4-C5-O6 -7°; C2-C3-C7-O8 -107°; C3-C7-O9-H18 6°; hydrogen bond O9-H···O6 1.72 Å | 0.114

CO[C@H]1C[C@H](C(N)=O)S[C@H](NC(C)=O)[C@@H]1O

- 1: C1-O2-C3-C4 78°; C4-C5-C6-N7 -165°; C5-C6-N7-H24 177°; S9-C10-N11-C12 64°; C10-N11-C12-C13 170°; O2 on C3 equatorial; C6 on C5 axial; N11 on C10 axial; O16 on C15 equatorial; hydrogen bond O16-H···O2 2.15 Å | 0.000
- 2: C1-O2-C3-C4 149°; C4-C5-C6-N7 99°; C5-C6-N7-H24 3°; S9-C10-N11-C12 145°; C10-N11-C12-C13 -177°; O2 on C3 equatorial; C6 on C5 axial; N11 on C10 axial; O16 on C15 equatorial; hydrogen bond N11-H···O8 1.88 Å; hydrogen bond O16-H···O14 1.92 Å | 0.027
- 3: C1-O2-C3-C4 159°; C4-C5-C6-N7 -179°; C5-C6-N7-H24 12°; S9-C10-N11-C12 90°; C10-N11-C12-C13 -177°; O2 on C3 axial; C6 on C5 equatorial; N11 on C10 equatorial; O16 on C15 axial | 0.113
- 4: C1-O2-C3-C4 157°; C4-C5-C6-N7 113°; C5-C6-N7-H24 180°; S9-C10-N11-C12 93°; C10-N11-C12-C13 -175°; hydrogen bond O16-H···O8 1.84 Å | 0.206
- 5: C1-O2-C3-C4 151°; C4-C5-C6-N7 -84°; C5-C6-N7-H24 -2°; S9-C10-N11-C12 -79°; C10-N11-C12-C13 172°; O2 on C3 axial; C6 on C5 equatorial; N11 on C10 equatorial; O16 on C15 axial; hydrogen bond O16-H···O14 1.74 Å | 0.208